Reaction energies (calculated, isolated molecules, 298.15 K, ±4 kJ/mol)

reaction: type | heat of reaction (kJ/mol) | ΔG (kJ/mol)
C=CCNc1cccc(C(C)(C)C)c1 + hydrogen, [H][H] -> CCCNc1cccc(C(C)(C)C)c1: hydrogenation of the C=C bond | -127 | -92
C=CCNc1cccc(C(C)(C)C)c1 + chlorine, ClCl -> C=CC(Cl)Nc1cccc(C(C)(C)C)c1 + hydrogen chloride, Cl: chlorination of a saturated carbon | -138 | -135
C=CCNc1cccc(C(C)(C)C)c1 + bromine, BrBr -> CC(C)(C)c1cccc(NCC(Br)CBr)c1: addition of bromine to the C=C bond | -125 | -75
C=CCNc1cccc(C(C)(C)C)c1 + nitric acid, O[N+](=O)[O-] -> C=CCNc1cc([N+](=O)[O-])cc(C(C)(C)C)c1 + water, O: nitration of the aromatic ring with nitric acid | -133 | -129